Calculated bond dissociation enthalpy by substituent (gas phase, 298.15 K, machine-learned potential, ±0.03 eV)

substituent: molecule; product; bond dissociation enthalpy (eV)
- methoxycarbonyl: COC(=O)CNC(=O)COP(=O)(OC)OC; [CH2]C(=O)OC + COP(=O)(OC)OCC([NH])=O; 4.068
- amino: COP(=O)(OC)OCC(=O)NCN; COP(=O)(OC)OCC([NH])=O + [CH2]N; 4.123
- trifluoromethyl: COP(=O)(OC)OCC(=O)NCC(F)(F)F; COP(=O)(OC)OCC([NH])=O + [CH2]C(F)(F)F; 4.361
- bromo: COP(=O)(OC)OCC(=O)NCBr; COP(=O)(OC)OCC([NH])=O + [CH2]Br; 4.325
- nitro: COP(=O)(OC)OCC(=O)NC[N+](=O)[O-]; COP(=O)(OC)OCC([NH])=O + [CH2][N+](=O)[O-]; 4.346
- H: CNC(=O)COP(=O)(OC)OC; [CH3] + COP(=O)(OC)OCC([NH])=O; 4.237
- chloro: COP(=O)(OC)OCC(=O)NCCl; COP(=O)(OC)OCC([NH])=O + [CH2]Cl; 4.166
- methyl: CCNC(=O)COP(=O)(OC)OC; [CH2]C + COP(=O)(OC)OCC([NH])=O; 4.279

- chloromethyl: CS(=O)(=O)c1cccc(CCl)c1; CS(=O)(=O)c1[c]c(CCl)ccc1 + [H]; 4.977
- hydroxymethyl: CS(=O)(=O)c1cccc(CO)c1; CS(=O)(=O)c1[c]c(CO)ccc1 + [H]; 4.958
- chloro: CS(=O)(=O)c1cccc(Cl)c1; CS(=O)(=O)c1[c]c(Cl)ccc1 + [H]; 5.037
- acetamido: CC(=O)Nc1cccc(S(C)(=O)=O)c1; CC(=O)Nc1[c]c(S(C)(=O)=O)ccc1 + [H]; 4.954
- methylthio: CSc1cccc(S(C)(=O)=O)c1; CSc1[c]c(S(C)(=O)=O)ccc1 + [H]; 4.941
- H: methylsulfonylbenzene, CS(=O)(=O)c1ccccc1; CS(=O)(=O)c1[c]cccc1 + [H]; 4.963
- acetoxy: CC(=O)Oc1cccc(S(C)(=O)=O)c1; CC(=O)Oc1[c]c(S(C)(=O)=O)ccc1 + [H]; 4.980
- dimethylamino: CN(C)c1cccc(S(C)(=O)=O)c1; CN(C)c1[c]c(S(C)(=O)=O)ccc1 + [H]; 4.904
- propynyl: CC#Cc1cccc(S(C)(=O)=O)c1; CC#Cc1[c]c(S(C)(=O)=O)ccc1 + [H]; 5.005
- vinyl: C=Cc1cccc(S(C)(=O)=O)c1; C=Cc1[c]c(S(C)(=O)=O)ccc1 + [H]; 4.939
- carboxy: CS(=O)(=O)c1cccc(C(=O)O)c1; CS(=O)(=O)c1[c]c(C(=O)O)ccc1 + [H]; 5.004

- hydroxy: O=C(O)CCC(=O)c1ccc(Cl)cc1; [CH2]CC(=O)O + O=[C]c1ccc(Cl)cc1; 3.716
- silyl: O=C([SiH3])CCC(=O)c1ccc(Cl)cc1; [CH2]CC(=O)[SiH3] + O=[C]c1ccc(Cl)cc1; 3.730
- carboxy: O=C(O)C(=O)CCC(=O)c1ccc(Cl)cc1; [CH2]CC(=O)C(=O)O + O=[C]c1ccc(Cl)cc1; 3.718
- difluoromethyl: O=C(CCC(=O)C(F)F)c1ccc(Cl)cc1; O=[C]c1ccc(Cl)cc1 + [CH2]CC(=O)C(F)F; 3.713
- cyanomethyl: N#CCC(=O)CCC(=O)c1ccc(Cl)cc1; [CH2]CC(=O)CC#N + O=[C]c1ccc(Cl)cc1; 3.775
- H: O=CCCC(=O)c1ccc(Cl)cc1; [CH2]CC=O + O=[C]c1ccc(Cl)cc1; 3.708